Enthalpies of isomers of C17H29N5O2 (calculated, isolated molecules, 298.15 K, machine-learned potential, ±0.3 kcal/mol):

isomer: enthalpy above the lowest of these (kcal/mol)
- CC(=O)c1nnc(N(CO[C@@]23CCC[C@@H]2CCC3)NC(C)(C)C)[nH]1: 0.0
- CC(=O)c1nnc(N(CO[C@@]23CCC[C@H]2CCC3)NC(C)(C)C)[nH]1: 7.6